Computed conformers (isolated molecules, atoms numbered as in the SMILES, hydrogens last, machine-learned potential, ±0.4 kJ/mol)

O=C(N[C@H]1CCNCOC1)c1cnccn1

conformer: shape, energy above the lowest (kJ/mol)
- 1: O1-C2-N3-C4 4°; C2-N3-C4-C5 73°; O1-C2-C11-C12 4°, 0.0
- 2: O1-C2-N3-C4 -3°; C2-N3-C4-C5 -67°; O1-C2-C11-C12 -2°, 2.6
- 3: O1-C2-N3-C4 -1°; C2-N3-C4-C5 153°; O1-C2-C11-C12 -1°, 2.6
- 4: O1-C2-N3-C4 3°; C2-N3-C4-C5 82°; O1-C2-C11-C12 3°, 7.9

CN(CC(C)(C)c1ccsn1)c1nnns1

- 1: C1-N2-C3-C4 -85°; N2-C3-C4-C5 178°; C3-C4-C7-C8 -119°; C1-N2-C12-N13 -178°, 0.0
- 2: C1-N2-C3-C4 -75°; N2-C3-C4-C5 -168°; C3-C4-C7-C8 -98°; C1-N2-C12-N13 174°, 1.2
- 3: C1-N2-C3-C4 -83°; N2-C3-C4-C5 179°; C3-C4-C7-C8 -117°; C1-N2-C12-N13 4°, 3.5
- 4: C1-N2-C3-C4 78°; N2-C3-C4-C5 175°; C3-C4-C7-C8 -69°; C1-N2-C12-N13 -180°, 4.1
- 5: C1-N2-C3-C4 97°; N2-C3-C4-C5 63°; C3-C4-C7-C8 -116°; C1-N2-C12-N13 172°, 7.7